# Computed effects of one substituent (isolated molecules, 298.15 K, machine-learned potential, ±0.5 kcal/mol)

## Bond dissociation enthalpy

substituent	molecule	product	bond dissociation enthalpy (kcal/mol)
4-cyanophenyl	CC(C#N)c1ccc(C#N)cc1	C[C](C#N)c1ccc(C#N)cc1 + [H]	80.6
4-pyridyl	CC(C#N)c1ccncc1	C[C](C#N)c1ccncc1 + [H]	81.7
hydroxy	CC(O)C#N	C[C](O)C#N + [H]	85.2
methoxy	COC(C)C#N	CO[C](C)C#N + [H]	85.5
carbamoyl	CC(C#N)C(N)=O	C[C](C#N)C(N)=O + [H]	86.9
bromo	CC(Br)C#N	C[C](Br)C#N + [H]	89.5
trimethylsilyl	CC(C#N)[Si](C)(C)C	C[C](C#N)[Si](C)(C)C + [H]	89.7
2-oxopropyl	CC(=O)CC(C)C#N	C[C](C#N)CC(C)=O + [H]	90.5

## Loss of water

substituent	molecule	product	reaction enthalpy (kcal/mol)
cyclobutyl	CC(C)(C)C(O)CC1CCC1	CC(C)(C)C=CC1CCC1 + O	8.9
acetyl	CC(=O)CC(O)C(C)(C)C	CC(=O)C=CC(C)(C)C + O	10.3
fluoromethyl	CC(C)(C)C(O)CCF	CC(C)(C)C=CCF + O	10.9
trifluoromethoxy	CC(C)(C)C(O)COC(F)(F)F	CC(C)(C)C=COC(F)(F)F + O	11.1
H	CC(O)C(C)(C)C	C=CC(C)(C)C + O	11.3
methoxymethyl	COCCC(O)C(C)(C)C	COCC=CC(C)(C)C + O	12.4

## Proton affinity

substituent	molecule	product	proton affinity (kcal/mol)
nitro	C=Cc1cccc([N+](=O)[O-])n1	C=Cc1cccc([N+](=O)[O-])[nH+]1	212.3
methylsulfonyl	C=Cc1cccc(S(C)(=O)=O)n1	C=Cc1cccc(S(C)(=O)=O)[nH+]1	218.3
bromo	C=Cc1cccc(Br)n1	C=Cc1cccc(Br)[nH+]1	219.2
formyl	C=Cc1cccc(C=O)n1	C=Cc1cccc(C=O)[nH+]1	221.5
carbamoyl	C=Cc1cccc(C(N)=O)n1	C=Cc1cccc(C(N)=O)[nH+]1	223.5
vinyl	C=Cc1cccc(C=C)n1	C=Cc1cccc(C=C)[nH+]1	227.5
ethyl	C=Cc1cccc(CC)n1	C=Cc1cccc(CC)[nH+]1	229.5
phenyl	C=Cc1cccc(-c2ccccc2)n1	C=Cc1cccc(-c2ccccc2)[nH+]1	230.7